Calculated conformers (isolated molecules, atoms numbered as in the SMILES, hydrogens last, from a machine-learned potential, ±0.4 kJ/mol):

CCC(=O)[C@@H]1C[C@@H](/C=N\O)CN1:

conformer	shape	ΔE (kJ/mol)
1	C1-C2-C3-O4 -15°; C2-C3-C5-C6 -80°; C6-C7-C8-N9 -87°; C8-N9-O10-H23 -178°; hydrogen bond N12-H···O4 2.14 Å	0.00
2	C1-C2-C3-O4 -13°; C2-C3-C5-C6 -80°; C6-C7-C8-N9 -125°; C8-N9-O10-H23 -180°; hydrogen bond N12-H···O4 2.14 Å	0.45
3	C1-C2-C3-O4 62°; C2-C3-C5-C6 -65°; C6-C7-C8-N9 -78°; C8-N9-O10-H23 -178°	2.32
4	C1-C2-C3-O4 82°; C2-C3-C5-C6 -78°; C6-C7-C8-N9 -106°; C8-N9-O10-H23 -179°; hydrogen bond N12-H···O4 2.14 Å	3.65
5	C1-C2-C3-O4 8°; C2-C3-C5-C6 -168°; C6-C7-C8-N9 65°; C8-N9-O10-H23 -179°	4.00

CCC(=O)[C@@H]1C[C@H](/C=N\O)CN1:

conformer	shape	ΔE (kJ/mol)
1	C1-C2-C3-O4 17°; C2-C3-C5-C6 -60°; C6-C7-C8-N9 77°; C8-N9-O10-H23 177°; hydrogen bond N12-H···O4 2.13 Å	0.00
2	C1-C2-C3-O4 -9°; C2-C3-C5-C6 -71°; C6-C7-C8-N9 80°; C8-N9-O10-H23 177°; hydrogen bond N12-H···O4 2.23 Å	1.25
3	C1-C2-C3-O4 -1°; C2-C3-C5-C6 -69°; C6-C7-C8-N9 105°; C8-N9-O10-H23 179°; hydrogen bond N12-H···O4 2.21 Å	1.74
4	C1-C2-C3-O4 -6°; C2-C3-C5-C6 -72°; C6-C7-C8-N9 129°; C8-N9-O10-H23 180°; hydrogen bond N12-H···O4 2.20 Å	1.98
5	C1-C2-C3-O4 8°; C2-C3-C5-C6 -170°; C6-C7-C8-N9 164°; C8-N9-O10-H23 -179°	4.24

CCC(=O)[C@@H]1C[C@@]2(/C(=N/O)OC)CCC[C@@H]12:

conformer	shape	ΔE (kJ/mol)
1	C1-C2-C3-O4 10°; C2-C3-C5-C6 175°; C6-C7-C8-N9 122°; C8-N9-O10-H25 -179°; C7-C8-O11-C12 133°	0.00
2	C1-C2-C3-O4 12°; C2-C3-C5-C6 -178°; C6-C7-C8-N9 -118°; C8-N9-O10-H25 -179°; C7-C8-O11-C12 -141°	2.26
3	C1-C2-C3-O4 9°; C2-C3-C5-C6 -178°; C6-C7-C8-N9 22°; C8-N9-O10-H25 176°; C7-C8-O11-C12 -143°	3.71
4	C1-C2-C3-O4 9°; C2-C3-C5-C6 -180°; C6-C7-C8-N9 -112°; C8-N9-O10-H25 -176°; C7-C8-O11-C12 149°	4.76
5	C1-C2-C3-O4 -9°; C2-C3-C5-C6 -77°; C6-C7-C8-N9 -119°; C8-N9-O10-H25 -176°; C7-C8-O11-C12 145°	8.60

CCC(=O)[C@@H]1C[C@]2(/C(=N/O)OC)CCC[C@@H]12:

conformer	shape	ΔE (kJ/mol)
1	C1-C2-C3-O4 5°; C2-C3-C5-C6 -166°; C6-C7-C8-N9 99°; C8-N9-O10-H25 180°; C7-C8-O11-C12 -141°	0.00
2	C1-C2-C3-O4 7°; C2-C3-C5-C6 -170°; C6-C7-C8-N9 96°; C8-N9-O10-H25 -178°; C7-C8-O11-C12 140°	0.53
3	C1-C2-C3-O4 7°; C2-C3-C5-C6 -157°; C6-C7-C8-N9 -147°; C8-N9-O10-H25 179°; C7-C8-O11-C12 -133°	2.80
4	C1-C2-C3-O4 123°; C2-C3-C5-C6 -163°; C6-C7-C8-N9 96°; C8-N9-O10-H25 -178°; C7-C8-O11-C12 141°	3.47